# Computed isomers (gas phase, 298.15 K)

## C11H16F3N3O3S (±1.3 kJ/mol)

isomer: ΔH relative to the lowest isomer listed (kJ/mol)
O=[N+]([O-])[C@@]12CNCN[C@@H]1[C@H]1CC[C@@]1(S)C[C@@H]2OC(F)(F)F: 0.0
O=[N+]([O-])[C@@]12CNCN[C@H]1[C@@H]1CC[C@]1(S)C[C@@H]2OC(F)(F)F: 15.0
O=[N+]([O-])[C@@]12CNCN[C@@H]1[C@H]1CC[C@]1(S)C[C@H]2OC(F)(F)F: 43.7
O=[N+]([O-])[C@@]12CNCN[C@H]1[C@@H]1CC[C@@]1(S)C[C@@H]2OC(F)(F)F: 45.5

## C12H12FN3O (±3 kJ/mol)

CN(C)Cc1c(C(=O)F)cnc2ccncc12: 0.0
CC(C)(F)c1ccc(/C=N/O)c2cnncc12: 202.5

## C4H5F3O3 (±0.8 kJ/mol)

OC(O)/C=C/OC(F)(F)F: 0.0
OC(O)/C=C\OC(F)(F)F: 6.9

## C9H13NO (±0.9 kJ/mol)

C=C/C=C(\CN)C(=O)C(=C)C: 0.0
C=C/C=C(/CN)C(=O)C(=C)C: 5.3